# Conformers, computed (gas phase, atoms numbered as in the SMILES, hydrogens last, machine-learned potential, ±0.4 kJ/mol)

## O=C[C@@H]1COC[C@H](CN[C@@H]2Cc3cn[nH]c3N2)C1

| conformer | shape | ΔE (kJ/mol) |
| --- | --- | --- |
| 1 | O1-C2-C3-C4 154°; C6-C7-C8-N9 179°; C7-C8-N9-C10 -180°; C8-N9-C10-C11 61°; C2 on C3 axial; C8 on C7 axial; hydrogen bond N17-H···O1 2.25 Å | 0.0 |
| 2 | O1-C2-C3-C4 144°; C6-C7-C8-N9 69°; C7-C8-N9-C10 -172°; C8-N9-C10-C11 -75°; C2 on C3 axial; C8 on C7 axial | 9.0 |
| 3 | O1-C2-C3-C4 120°; C6-C7-C8-N9 65°; C7-C8-N9-C10 -176°; C8-N9-C10-C11 64°; C2 on C3 equatorial; C8 on C7 equatorial | 10.0 |
| 4 | O1-C2-C3-C4 2°; C6-C7-C8-N9 177°; C7-C8-N9-C10 -175°; C8-N9-C10-C11 -61°; C2 on C3 equatorial; C8 on C7 equatorial | 11.9 |
| 5 | O1-C2-C3-C4 1°; C6-C7-C8-N9 -178°; C7-C8-N9-C10 -71°; C8-N9-C10-C11 -58°; C2 on C3 equatorial; C8 on C7 equatorial | 13.3 |

## O=C[C@@H]1COC[C@@H]1OC(F)(F)F

| conformer | shape | ΔE (kJ/mol) |
| --- | --- | --- |
| 1 | O1-C2-C3-C4 -12°; C6-C7-O8-C9 94°; C7-O8-C9-F10 66° | 0.0 |
| 2 | O1-C2-C3-C4 12°; C6-C7-O8-C9 150°; C7-O8-C9-F10 55° | 2.2 |
| 3 | O1-C2-C3-C4 -128°; C6-C7-O8-C9 97°; C7-O8-C9-F10 65° | 2.7 |
| 4 | O1-C2-C3-C4 -22°; C6-C7-O8-C9 -45°; C7-O8-C9-F10 -55° | 17.1 |

## O=C[C@@H]1COCC[C@@H]1C(=O)N[C@@H]1CC[C@]2(C(F)(F)F)CSC[C@@H]12

| conformer | shape | ΔE (kJ/mol) |
| --- | --- | --- |
| 1 | O1-C2-C3-C4 129°; C7-C8-C9-O10 -171°; C8-C9-N11-C12 -175°; C9-N11-C12-C13 52°; C14-C15-C16-F17 55°; C2 on C3 axial; C9 on C8 equatorial | 0.0 |
| 2 | O1-C2-C3-C4 -149°; C7-C8-C9-O10 53°; C8-C9-N11-C12 176°; C9-N11-C12-C13 -162°; C14-C15-C16-F17 50°; C2 on C3 axial; C9 on C8 equatorial; hydrogen bond N11-H···O1 1.97 Å | 5.8 |
| 3 | O1-C2-C3-C4 121°; C7-C8-C9-O10 136°; C8-C9-N11-C12 -173°; C9-N11-C12-C13 -75°; C14-C15-C16-F17 -67°; C2 on C3 axial; C9 on C8 equatorial; hydrogen bond N11-H···O1 2.05 Å | 6.1 |
| 4 | O1-C2-C3-C4 -62°; C7-C8-C9-O10 -127°; C8-C9-N11-C12 178°; C9-N11-C12-C13 -163°; C14-C15-C16-F17 -67°; C2 on C3 axial; C9 on C8 equatorial | 14.3 |
| 5 | O1-C2-C3-C4 -13°; C7-C8-C9-O10 102°; C8-C9-N11-C12 180°; C9-N11-C12-C13 -164°; C14-C15-C16-F17 49°; hydrogen bond N11-H···O5 1.95 Å | 19.0 |

## O=C[C@@H]1COCC[C@@H]1C(=O)N[C@H]1CC[C@@]2(C(F)(F)F)CSC[C@H]12

| conformer | shape | ΔE (kJ/mol) |
| --- | --- | --- |
| 1 | O1-C2-C3-C4 127°; C7-C8-C9-O10 -175°; C8-C9-N11-C12 -173°; C9-N11-C12-C13 70°; C14-C15-C16-F17 -174°; C2 on C3 axial; C9 on C8 equatorial | 0.0 |
| 2 | O1-C2-C3-C4 143°; C7-C8-C9-O10 -16°; C8-C9-N11-C12 175°; C9-N11-C12-C13 80°; C14-C15-C16-F17 -172°; C2 on C3 equatorial; C9 on C8 axial; hydrogen bond N11-H···O1 1.99 Å | 6.0 |
| 3 | O1-C2-C3-C4 -141°; C7-C8-C9-O10 0°; C8-C9-N11-C12 173°; C9-N11-C12-C13 167°; C14-C15-C16-F17 69°; C2 on C3 axial; C9 on C8 equatorial | 9.9 |

## O=C[C@@H]1COCC[C@@H]1C(=O)N[C@H]1CC[C@]2(C(F)(F)F)CSC[C@H]12

| conformer | shape | ΔE (kJ/mol) |
| --- | --- | --- |
| 1 | O1-C2-C3-C4 127°; C7-C8-C9-O10 -175°; C8-C9-N11-C12 -171°; C9-N11-C12-C13 82°; C14-C15-C16-F17 172°; C2 on C3 axial; C9 on C8 equatorial | 0.0 |
| 2 | O1-C2-C3-C4 128°; C7-C8-C9-O10 -177°; C8-C9-N11-C12 -170°; C9-N11-C12-C13 78°; C14-C15-C16-F17 172°; C2 on C3 axial; C9 on C8 equatorial | 0.1 |
| 3 | O1-C2-C3-C4 144°; C7-C8-C9-O10 -8°; C8-C9-N11-C12 175°; C9-N11-C12-C13 180°; C14-C15-C16-F17 -64°; C2 on C3 equatorial; C9 on C8 axial; hydrogen bond N11-H···O1 1.94 Å | 5.5 |
| 4 | O1-C2-C3-C4 144°; C7-C8-C9-O10 -14°; C8-C9-N11-C12 177°; C9-N11-C12-C13 83°; C14-C15-C16-F17 56°; C2 on C3 equatorial; C9 on C8 axial; hydrogen bond N11-H···O1 1.98 Å | 17.6 |

## O=C[C@@H]1COCCC[C@@H]1C/C=N\O

| conformer | shape | ΔE (kJ/mol) |
| --- | --- | --- |
| 1 | O1-C2-C3-C4 134°; C8-C9-C10-C11 -170°; C9-C10-C11-N12 -74°; C11-N12-O13-H28 -176° | 0.0 |
| 2 | O1-C2-C3-C4 0°; C8-C9-C10-C11 62°; C9-C10-C11-N12 78°; C11-N12-O13-H28 177° | 0.2 |
| 3 | O1-C2-C3-C4 3°; C8-C9-C10-C11 69°; C9-C10-C11-N12 -105°; C11-N12-O13-H28 -178° | 1.4 |
| 4 | O1-C2-C3-C4 131°; C8-C9-C10-C11 169°; C9-C10-C11-N12 99°; C11-N12-O13-H28 176° | 6.0 |
| 5 | O1-C2-C3-C4 -108°; C8-C9-C10-C11 67°; C9-C10-C11-N12 -105°; C11-N12-O13-H28 -178° | 6.2 |